Calculated electron affinities of radicals (isolated molecules, 298.15 K, machine-learned potential, ±0.5 kcal/mol)

| radical | anion | electron affinity (kcal/mol) |
| --- | --- | --- |
| [O]Cc1cc(C(=O)O)[nH]n1 | O=C(O)c1cc(C[O-])n[nH]1 | 51.2 |
| O=C(O)c1cc([S])[nH]n1 | O=C(O)c1cc([S-])[nH]n1 | 71.7 |
| [O]C(=O)c1cc(Cc2ccccc2)[nH]n1 | O=C([O-])c1cc(Cc2ccccc2)[nH]n1 | 78.4 |
| [O]C(=O)c1cc(S)[nH]n1 | O=C([O-])c1cc(S)[nH]n1 | 82.8 |
| [O]C(=O)c1cc(F)[nH]n1 | O=C([O-])c1cc(F)[nH]n1 | 83.4 |
| O=C(O)C1=N[N]C(S)=C1 | O=C(O)c1cc(S)[n-]n1 | 85.3 |
| O=C(O)C1=CC(CO)=N[N]1 | O=C(O)c1cc(CO)n[n-]1 | 87.5 |
| O=C(O)C1=CC(Cl)=N[N]1 | O=C(O)c1cc(Cl)n[n-]1 | 88.1 |
| O=C(O)C1=N[N]C(Cc2ccccc2)=C1 | O=C(O)c1cc(Cc2ccccc2)[n-]n1 | 89.4 |
| O=C(O)C1=N[N]C(F)=C1 | O=C(O)c1cc(F)[n-]n1 | 93.9 |
| [O]C(=O)c1cc(CO)n[nH]1 | O=C([O-])c1cc(CO)n[nH]1 | 97.5 |
| [O]C(=O)c1cc(Cl)n[nH]1 | O=C([O-])c1cc(Cl)n[nH]1 | 99.6 |
| O=C(O)C1=CC(C(F)(F)F)=N[N]1 | O=C(O)c1cc(C(F)(F)F)n[n-]1 | 102.2 |
| [O]C(=O)c1cc(C(F)(F)F)n[nH]1 | O=C([O-])c1cc(C(F)(F)F)n[nH]1 | 102.6 |